# Enthalpies of isomers, computed (gas phase, 298.15 K, machine-learned potential, ±1 kJ/mol)

## C15H20

| isomer | relative enthalpy (kJ/mol) |
| --- | --- |
| C=C[C@H](C)C[C@H](C=C)c1ccc(C)cc1 | 2 |
| C=C[C@H](C)C[C@@H](C=C)c1ccc(C)cc1 | 0 |

## C4H9N3O

| isomer | relative enthalpy (kJ/mol) |
| --- | --- |
| COCN1CCN=N1 | 242 |
| COCC(N)(N)C#N | 116 |
| NC(=O)C1CNNC1 | 90 |
| NC/N=C/CC(N)=O | 30 |
| NC(=O)N1CCNC1 | 0 |

## C6H6F4O2

| isomer | relative enthalpy (kJ/mol) |
| --- | --- |
| C=C(CO/C=C/F)OC(F)(F)F | 2 |
| C=C(CO/C=C\F)OC(F)(F)F | 0 |

## C10H16O4S

| isomer | relative enthalpy (kJ/mol) |
| --- | --- |
| C=C[C@H](CC(=O)O)C[C@H](C=C)S(C)(=O)=O | 3 |
| C=C[C@H](CC(=O)O)C[C@@H](C=C)S(C)(=O)=O | 0 |

## C7H9NO2

| isomer | relative enthalpy (kJ/mol) |
| --- | --- |
| N[C@H](O)/C=C\c1ccco1 | 5 |
| N[C@H](O)/C=C/c1ccco1 | 0 |

## C7H8F3NO2

| isomer | relative enthalpy (kJ/mol) |
| --- | --- |
| C=C(C)[C@H]1NC(=O)[C@H]1OC(F)(F)F | 3 |
| C=C(C)[C@H]1NC(=O)[C@@H]1OC(F)(F)F | 0 |